Calculated positions (bohr), a relaxed molecule. Atoms in no particular order

| atom | x (bohr) | y (bohr) | z (bohr) |
| --- | --- | --- | --- |
| O1 | -8.861 | 2.934 | 3.688 |
| C2 | -7.575 | 4.641 | 2.919 |
| C3 | -1.952 | -1.146 | 6.703 |
| C4 | 7.829 | -5.275 | -7.099 |
| H5 | -0.045 | -4.644 | -2.538 |
| C6 | 3.443 | 0.662 | -1.923 |
| O7 | -3.002 | 3.081 | 5.298 |
| O8 | 7.679 | -2.874 | -5.935 |
| C9 | -0.804 | -0.370 | -0.026 |
| C10 | -3.539 | 2.216 | 2.799 |
| H11 | -5.439 | 3.892 | -0.361 |
| H12 | 0.249 | 3.200 | 1.440 |
| H13 | -4.015 | 6.104 | 1.683 |
| H14 | 7.781 | -6.786 | -5.695 |
| H15 | 6.295 | -5.546 | -8.451 |
| C16 | 3.570 | -4.056 | -4.245 |
| H17 | -2.283 | -1.797 | -0.005 |
| C18 | 5.575 | -2.389 | -4.549 |
| H19 | -1.404 | -2.255 | 8.321 |
| O20 | -8.285 | 7.081 | 3.079 |
| H21 | 3.427 | 2.506 | -1.044 |
| C22 | 5.497 | -0.019 | -3.378 |
| C23 | 1.511 | -3.335 | -2.768 |
| C24 | -1.163 | 1.719 | 1.348 |
| H25 | 7.073 | 1.251 | -3.645 |
| H26 | -1.995 | 2.224 | 8.840 |
| H27 | 9.624 | -5.313 | -8.088 |
| H28 | -9.924 | 7.084 | 3.881 |
| H29 | -4.710 | 0.519 | 2.899 |
| H30 | -2.179 | -2.093 | 4.917 |
| C31 | 1.399 | -0.994 | -1.577 |
| C32 | -5.065 | 4.339 | 1.616 |
| C33 | -2.282 | 1.330 | 7.027 |
| H34 | 3.572 | -5.892 | -5.132 |

SMILES: C=CO[C@H](/C=C/c1ccc(OC)cc1)CC(=O)O